Computed conformers (gas phase, atoms numbered as in the SMILES, hydrogens last, ±0.4 kJ/mol)

CCNOC(C)=O:

conformer: shape | energy above the lowest (kJ/mol)
1: C1-C2-N3-O4 175°; C2-N3-O4-C5 -94°; N3-O4-C5-C6 178°; hydrogen bond N3-H···O7 2.07 Å | 0.0
2: C1-C2-N3-O4 71°; C2-N3-O4-C5 98°; N3-O4-C5-C6 -179°; hydrogen bond N3-H···O7 2.05 Å | 0.3
3: C1-C2-N3-O4 -61°; C2-N3-O4-C5 113°; N3-O4-C5-C6 178°; hydrogen bond N3-H···O7 2.01 Å | 1.1
4: C1-C2-N3-O4 171°; C2-N3-O4-C5 88°; N3-O4-C5-C6 177° | 10.9
5: C1-C2-N3-O4 -75°; C2-N3-O4-C5 112°; N3-O4-C5-C6 180° | 12.8

C[Si](C)(C)c1ccccc1CCCCc1cc[nH]c1:

1: C1-Si2-C5-C6 -125°; C9-C10-C11-C12 82°; C10-C11-C12-C13 177°; C11-C12-C13-C14 -172°; C12-C13-C14-C15 68° | 0.0
2: C1-Si2-C5-C6 119°; C9-C10-C11-C12 74°; C10-C11-C12-C13 -166°; C11-C12-C13-C14 -51°; C12-C13-C14-C15 -59° | 2.3
3: C1-Si2-C5-C6 -8°; C9-C10-C11-C12 87°; C10-C11-C12-C13 -68°; C11-C12-C13-C14 -177°; C12-C13-C14-C15 64° | 7.0
4: C1-Si2-C5-C6 109°; C9-C10-C11-C12 90°; C10-C11-C12-C13 -67°; C11-C12-C13-C14 175°; C12-C13-C14-C15 -62° | 7.0

COc1ccc2cc(OC(C)=O)oc2c1:

1: C1-O2-C3-C4 -180°; C7-C8-O9-C10 1°; C8-O9-C10-C11 180° | 0.0
2: C1-O2-C3-C4 -1°; C7-C8-O9-C10 1°; C8-O9-C10-C11 180° | 2.1
3: C1-O2-C3-C4 -180°; C7-C8-O9-C10 106°; C8-O9-C10-C11 177° | 2.2
4: C1-O2-C3-C4 -1°; C7-C8-O9-C10 103°; C8-O9-C10-C11 177° | 4.9

CS[C@@](C)(S)c1cnn[nH]1:

1: C1-S2-C3-C4 180°; S2-C3-S5-H17 -65°; S2-C3-C6-C7 -147° | 0.0
2: C1-S2-C3-C4 168°; S2-C3-S5-H17 180°; S2-C3-C6-C7 79° | 2.0
3: C1-S2-C3-C4 -178°; S2-C3-S5-H17 -72°; S2-C3-C6-C7 24° | 4.0
4: C1-S2-C3-C4 -54°; S2-C3-S5-H17 52°; S2-C3-C6-C7 38° | 4.6
5: C1-S2-C3-C4 63°; S2-C3-S5-H17 68°; S2-C3-C6-C7 -19° | 10.1